# Reaction enthalpies from bond strengths (computed, isolated molecules, 298.15 K, bond dissociation enthalpies in kJ/mol, from a machine-learned potential, ±2 kJ/mol)

C=CC(C=O)C(C)(C)C + ClCl → O=CCl + C=CC(Cl)C(C)(C)C: ΔH -123 kJ/mol
  broken: C-C in C=CC(C=O)C(C)(C)C 278, Cl-Cl in ClCl 242
  formed: C-Cl in O=CCl 347, C-Cl in C=CC(Cl)C(C)(C)C 296